Bonds broken and formed (calculated, isolated molecules, 298.15 K, bond dissociation enthalpies in kcal/mol, machine-learned potential, ±0.5 kcal/mol)

CC(C)(O)CCN + ammonia, N → hydrazine, NN + CCC(C)(C)O; broken N-C in CC(C)(O)CCN 87.7, N-H in ammonia, N 107.2; formed N-N in hydrazine, NN 65.4, C-H in CCC(C)(C)O 100.6; ΔH 194.9 - 166.0 = 28.9 kcal/mol

C=CC(C=O)OC(C)=O + chloromethane, CCl → C=CC(OC(C)=O)C(C)=O + hydrogen chloride, Cl; broken C-H in C=CC(C=O)OC(C)=O 89.7, C-Cl in chloromethane, CCl 83.6; formed C-C in C=CC(OC(C)=O)C(C)=O 86.0, H-Cl in hydrogen chloride, Cl 103.0; ΔH 173.3 - 189.0 = -15.7 kcal/mol